## Geometry, calculated (gas phase, Å, at the energy minimum)

### CO[C@@](NO)(C1CCC1)[C@H](CO)[C@@H]1CON(C(C)=O)C[C@@H](F)C1, C15H27FN2O5

Rotational constants (GHz): 0.416, 0.146, 0.133

50
C15H27FN2O5
H -0.4221 0.2565 -1.0725
H 0.2087 0.8152 1.3780
H 0.9440 1.8238 -1.7079
H -0.9345 2.6718 -0.3543
C 1.2941 -0.9655 1.6518
H 2.2287 -1.3532 1.2472
C 0.6845 4.2100 -0.7567
C -1.6744 -0.4469 0.4582
H 0.6493 5.1450 -0.2040
F 0.0100 -4.1456 -1.0039
H -0.5832 -3.2012 0.6610
C 0.0823 2.9569 -0.0871
C 0.0441 -1.8148 -0.9058
C 0.7216 0.1029 0.7272
O 2.3982 0.0042 -0.9275
C -2.1143 -3.2076 -0.8351
N 2.8800 1.2040 0.9850
H 3.1515 1.4102 -2.2688
C -0.3278 -0.4586 -0.2558
C -0.6611 -3.0700 -0.4201
H 2.1416 1.4345 2.6864
H -1.6525 -1.0113 1.3926
N -2.9481 -2.3132 -0.0678
H 0.5842 -1.7879 1.7587
H 2.6115 3.6577 0.0834
C 3.4512 0.5136 -1.7244
O 1.5121 -0.3807 2.9425
H -6.0907 -1.9047 0.9577
H 3.6940 -0.2669 -2.4396
H -1.9514 0.5838 0.6838
H -5.3052 -0.8235 -0.2199
H -2.2174 -3.0089 -1.9057
O -2.7290 -0.9622 -0.3607
H 1.1126 -1.9840 -0.7963
C 1.8238 0.9020 0.0080
C -5.1454 -1.4915 0.6241
O 2.3417 2.0765 1.9901
H -2.4610 -4.2153 -0.6226
C -4.2625 -2.6381 0.2158
H -4.6855 -0.9074 1.4183
H 2.0638 -0.9778 3.4509
H 2.6632 3.6131 -1.6964
H 0.1818 3.0144 0.9940
H 3.5710 1.7932 0.5338
C 1.2429 2.1374 -0.7048
C 2.0346 3.4651 -0.8202
H 0.2712 4.3644 -1.7523
H -0.1412 -1.7547 -1.9793
O -4.6351 -3.7932 0.1752
H 4.3444 0.7283 -1.1340

### CO[C@@H]1C[C@H](C#CSC)C[C@@H]1NC(C)=O, C11H17NO2S

Rotational constants (GHz): 0.825, 0.212, 0.180

32
C11H17NO2S
H 1.3370 1.4249 1.2089
H 5.9858 0.1237 -3.7745
H -0.2113 0.4536 -1.1068
H 4.3419 -0.5533 -3.7936
H -0.7486 0.0289 2.6139
C -4.5701 -1.2390 -0.4583
S 4.6273 1.2286 -2.1981
H -4.8234 -0.1997 -0.2612
H -2.7464 0.4014 0.3329
H -1.4573 3.4174 2.0098
C -0.9309 2.5192 2.3180
H 0.1242 2.7603 2.4686
O -1.1070 1.5616 1.2972
O -2.6742 -2.6878 -0.3081
H -4.7709 -1.4680 -1.5023
C 2.4443 0.0811 -0.6791
H 1.5944 -1.4671 0.4124
H -0.8313 -1.6963 0.9552
C 1.3383 -0.4491 0.1076
H -0.0811 -1.3026 -1.3428
H 5.4815 -1.0041 -2.4963
C -3.1258 -1.5630 -0.1656
H -1.3475 2.1595 3.2633
C -0.9691 -0.6881 0.5605
C 5.1533 -0.2095 -3.1594
H 1.6126 0.0226 2.2358
C -0.4758 0.3242 1.5959
H -5.1980 -1.8856 0.1500
C 1.0479 0.3892 1.3809
C 3.3608 0.5432 -1.3239
C -0.0125 -0.4990 -0.6137
N -2.3678 -0.5272 0.2729

### CO[C@@H]1C[C@H](C#CSC)C[C@H]1NC(C)=O, C11H17NO2S

Rotational constants (GHz): 1.039, 0.206, 0.181

32
C11H17NO2S
S 1.8877 2.4232 -4.5634
H 0.0681 1.1761 -5.5322
C 1.3755 1.8480 -3.0654
H 1.5549 0.1952 -5.4187
H 1.8914 0.5511 4.1317
C 0.3018 -0.6634 3.2647
H 0.6383 -1.0928 -1.2295
H -1.4262 0.7184 -1.3985
H -1.3105 1.9554 -0.1489
C 0.1138 -0.8297 0.8288
C 0.5901 0.9826 -0.6657
N 0.7370 -0.3013 2.0305
H -0.0368 -1.9002 0.9566
H 2.0278 -0.6419 -0.2360
C -2.8183 -1.8514 0.8779
H -2.1161 -2.4516 1.4572
H -1.6615 0.2432 1.4839
H 1.4130 1.4604 -6.6592
C 0.9604 -0.4820 -0.3861
H -3.4808 -2.4983 0.3104
C 1.1480 1.1763 -5.6437
C -0.9370 0.9836 -0.4622
O -2.1591 -1.0193 -0.0613
C 1.0655 -0.0902 4.4323
O -0.6557 -1.4047 3.4156
H 1.0547 1.6192 0.0929
H 1.5762 0.2435 1.9523
C -1.2424 -0.1340 0.5472
C 1.0225 1.4667 -1.9703
H -3.4046 -1.2494 1.5768
H 1.4471 -0.9125 5.0329
H 0.3751 0.4797 5.0495

### Nc1ccc([C@@H]2CC[C@@H](F)C2=O)cc1, C11H12FNO

Rotational constants (GHz): 1.908, 0.343, 0.303

26
C11H12FNO
C -0.3115 -1.5282 -0.7993
H 3.0625 1.3101 1.0320
H 0.3176 -2.3205 -0.4204
C -1.1892 0.6887 -0.6359
F 3.7629 0.1095 2.4742
C -0.3693 -0.3102 -0.1157
H -2.5471 1.2853 -2.1850
H -0.9664 -2.6802 -2.4798
H 0.0132 -0.8045 1.9198
C 1.6594 1.3013 2.6741
C 0.4069 -0.1141 1.1623
N -2.5368 -0.9098 -3.6856
H -3.3596 -0.3388 -3.7837
C 0.4197 1.2925 1.7741
O 2.3757 -1.4738 0.6151
C -1.0351 -1.7310 -1.9639
H -1.2752 1.6409 -0.1316
H 0.5413 2.0386 0.9866
C 2.6869 0.6203 1.7941
C -1.8528 -0.7239 -2.4815
C -1.9213 0.4898 -1.8010
H -0.4951 1.5260 2.3134
H -2.7366 -1.8729 -3.8994
H 1.4968 0.6876 3.5618
H 1.9603 2.2965 2.9894
C 1.8928 -0.4791 1.0862